# Bond lengths and angles, calculated (gas phase, atoms numbered as in the SMILES, hydrogens last)

## CC(C)(CC(N)=O)C1CCCCC1

bond,length (Å)
C1-C2,1.530
C2-C3,1.532
C2-C4,1.548
C4-C5,1.514
C5-N6,1.361
C5=O7,1.218
C2-C8,1.549
C8-C9,1.531
C9-C10,1.526
C10-C11,1.523
C11-C12,1.523
C12-C13,1.527
C13-C8,1.532

angle,value (degrees)
C1-C2-C3,108.3
C1-C2-C4,106.6
C1-C2-C8,112.2
C3-C2-C4,108.6
C3-C2-C8,110.1
C4-C2-C8,110.9
C2-C4-C5,114.7
C4-C5-N6,115.7
C4-C5-O7,122.8
N6-C5-O7,121.6
C2-C8-C9,113.9
C2-C8-C13,113.6
C9-C8-C13,109.1
C8-C9-C10,111.2

## C=CNC(=O)NS(C)(=O)=O

bond,length (Å)
C1=C2,1.332
C2-N3,1.397
N3-C4,1.357
C4=O5,1.210
C4-N6,1.413
N6-S7,1.643
S7-C8,1.761
S7=O9,1.421
S7=O10,1.429

angle,value (degrees)
C1-C2-N3,123.2
C2-N3-C4,121.2
N3-C4-O5,125.6
N3-C4-N6,114.9
O5-C4-N6,119.5
C4-N6-S7,128.7
N6-S7-C8,104.9
N6-S7-O9,105.5
N6-S7-O10,107.5
C8-S7-O9,108.8
C8-S7-O10,107.3
O9-S7-O10,121.5

## CC(=O)N[C@@H]1CN[C@@H](P(C)C)CCN1

bond,length (Å)
C1-C2,1.509
C2=O3,1.223
C2-N4,1.355
N4-C5,1.455
C5-C6,1.528
C6-N7,1.460
N7-C8,1.466
C8-P9,1.869
P9-C10,1.837
P9-C11,1.839
C8-C12,1.529
C12-C13,1.528
C13-N14,1.458
N14-C5,1.447

angle,value (degrees)
C1-C2-O3,121.9
C1-C2-N4,116.0
O3-C2-N4,122.1
C2-N4-C5,120.8
N4-C5-C6,107.4
N4-C5-N14,114.7
C6-C5-N14,111.9
C5-C6-N7,111.5
C6-N7-C8,118.6
N7-C8-P9,117.4
N7-C8-C12,113.0
P9-C8-C12,108.7
C8-P9-C10,101.8
C8-P9-C11,99.8

## NC(=O)/C(=C/CC(=O)O)C1CC1

bond,length (Å)
N1-C2,1.360
C2=O3,1.218
C2-C4,1.508
C4=C5,1.339
C5-C6,1.500
C6-C7,1.508
C7=O8,1.203
C7-O9,1.347
C4-C10,1.490
C10-C11,1.515
C11-C12,1.498
C12-C10,1.504

angle,value (degrees)
N1-C2-O3,121.9
N1-C2-C4,115.2
O3-C2-C4,122.9
C2-C4-C5,115.4
C2-C4-C10,119.1
C5-C4-C10,125.5
C4-C5-C6,126.3
C5-C6-C7,110.0
C6-C7-O8,125.5
C6-C7-O9,111.7
O8-C7-O9,122.8
C4-C10-C11,119.6
C4-C10-C12,121.9
C11-C10-C12,59.5

## C[P@@](CC#Cc1ccccc1)[C@@H]1CNC[C@@H]2CCCN[C@@H]21

bond,length (Å)
C1-P2,1.835
P2-C3,1.866
C3-C4,1.453
C4#C5,1.210
C5-C6,1.430
C6:C7,1.399
C7:C8,1.388
C8:C9,1.391
C9:C10,1.391
C10:C11,1.388
P2-C12,1.846
C12-C13,1.551
C13-N14,1.459
N14-C15,1.457
C15-C16,1.552
C16-C17,1.529
C17-C18,1.524
C18-C19,1.519
C19-N20,1.457
N20-C21,1.464
C11:C6,1.400
C21-C12,1.529
C21-C16,1.535

angle,value (degrees)
C1-P2-C3,99.3
C1-P2-C12,100.3
C3-P2-C12,99.7
P2-C3-C4,114.3
C3-C4-C5,175.9
C4-C5-C6,179.4
C5-C6-C7,120.4
C5-C6-C11,120.4
C7-C6-C11,119.2
C6-C7-C8,120.2
C7-C8-C9,120.3
C8-C9-C10,119.8
C9-C10-C11,120.2
C10-C11-C6,120.3

## C[P@@](CC#Cc1ccccc1)[C@@H]1CNC[C@@H]2CCCN[C@H]21

bond,length (Å)
C1-P2,1.839
P2-C3,1.868
C3-C4,1.454
C4#C5,1.210
C5-C6,1.430
C6:C7,1.400
C7:C8,1.389
C8:C9,1.391
C9:C10,1.391
C10:C11,1.388
P2-C12,1.860
C12-C13,1.538
C13-N14,1.458
N14-C15,1.456
C15-C16,1.525
C16-C17,1.523
C17-C18,1.523
C18-C19,1.518
C19-N20,1.462
N20-C21,1.460
C11:C6,1.400
C21-C12,1.533
C21-C16,1.528

angle,value (degrees)
C1-P2-C3,97.7
C1-P2-C12,100.9
C3-P2-C12,101.5
P2-C3-C4,114.2
C3-C4-C5,175.2
C4-C5-C6,179.9
C5-C6-C7,120.5
C5-C6-C11,120.3
C7-C6-C11,119.2
C6-C7-C8,120.2
C7-C8-C9,120.3
C8-C9-C10,119.8
C9-C10-C11,120.3
C10-C11-C6,120.3